## Reaction enthalpies from bond strengths, calculated (isolated molecules, 298.15 K, bond dissociation enthalpies in kcal/mol, ±0.6 kcal/mol)

C=CCOC(=O)C(N)C=C + N → C=CN + C=CCOC(=O)CN
Broken: C-C in C=CCOC(=O)C(N)C=C 81.0, N-H in N 107.2
Formed: C-N in C=CN 102.1, C-H in C=CCOC(=O)CN 80.8
ΔH = 188.2 - 182.9 = 5.3 kcal/mol

COC(=O)c1oc([N+](=O)[O-])cc1C(C)(C)C + ClCl → Cl + COC(=O)c1oc([N+](=O)[O-])c(Cl)c1C(C)(C)C
Broken: H-C in COC(=O)c1oc([N+](=O)[O-])cc1C(C)(C)C 121.4, Cl-Cl in ClCl 57.8
Formed: H-Cl in Cl 103.0, C-Cl in COC(=O)c1oc([N+](=O)[O-])c(Cl)c1C(C)(C)C 94.2
ΔH = 179.2 - 197.2 = -18.0 kcal/mol